# Enthalpies of isomers, calculated (isolated molecules, 298.15 K)

## C8H14S (±0.8 kJ/mol)

isomer	ΔH relative to the lowest isomer listed (kJ/mol)
C=C[C@H]1CCS[C@H](C)C1	7.8
C=C[C@H]1CCS[C@@H](C)C1	0.0

## C5H4BrNO2 (±0.8 kJ/mol)

isomer	ΔH relative to the lowest isomer listed (kJ/mol)
N#C[C@H]1C(=O)OC[C@H]1Br	4.6
N#C[C@H]1C(=O)OC[C@@H]1Br	0.0

## C10H11NO3 (±3 kJ/mol)

isomer	ΔH relative to the lowest isomer listed (kJ/mol)
COc1c(C2CC2)cccc1[N+](=O)[O-]	531.0
CCc1cccc([N+](=O)[O-])c1C(C)=O	385.3
O=C(O[C@H]1CNOC1)c1ccccc1	279.7
NCc1cc(C=O)cc(CO)c1C=O	193.0
O=C(Oc1ccccn1)[C@H]1CCOC1	164.5
CCOc1nc2ccc(CO)cc2o1	158.4
CC(=O)c1cccc(CO)c1C(N)=O	83.1
CC(C)c1cc(C(=O)O)cc(C=O)n1	77.8
CC(=O)Nc1ccccc1OC(C)=O	55.5
COC(=O)c1ccccc1NC(C)=O	40.0
CC(=O)Oc1cc(C(N)=O)ccc1C	27.6
CC(=O)c1ccc(C)cc1NC(=O)O	0.0

## C12H20FN5O2 (±1.3 kJ/mol)

isomer	ΔH relative to the lowest isomer listed (kJ/mol)
N[C@H](N[C@@H]1O[C@H]2CCCC[C@H]2C[C@@H]1O)c1[nH]nnc1F	15.3
N[C@H](N[C@H]1O[C@@H]2CCCC[C@@H]2C[C@@H]1O)c1[nH]nnc1F	14.6
N[C@H](N[C@H]1O[C@@H]2CCCC[C@H]2C[C@H]1O)c1[nH]nnc1F	5.8
N[C@H](N[C@H]1O[C@@H]2CCCC[C@H]2C[C@@H]1O)c1[nH]nnc1F	0.0

## C4H3ClO3 (±1.5 kJ/mol)

isomer	ΔH relative to the lowest isomer listed (kJ/mol)
O=CC(=O)C(=O)CCl	164.8
O=C=C(Cl)CC(=O)O	111.6
O=C=C(CCl)C(=O)O	59.4
O=C1C[C@H](Cl)C(=O)O1	0.0

## C6H14F2OSi (±1.9 kJ/mol)

isomer	ΔH relative to the lowest isomer listed (kJ/mol)
C[Si](C)(C)COCC(F)F	51.4
C[Si](C)(C)[C@H](O)CC(F)F	3.6
CC(C)(C)[SiH2]OCC(F)F	0.0